# Effects of one substituent (calculated, isolated molecules, 298.15 K, ±0.5 kcal/mol)

## Bond dissociation enthalpy

substituent	molecule	product	bond dissociation enthalpy (kcal/mol)
phenoxy	NC(=O)CNC(=O)C(N)Oc1ccccc1	[CH2]C(N)=O + [NH]C(=O)C(N)Oc1ccccc1	96.0
amino	NC(=O)CNC(=O)C(N)N	[CH2]C(N)=O + [NH]C(=O)C(N)N	96.5
isopropyl	CC(C)C(N)C(=O)NCC(N)=O	CC(C)C(N)C([NH])=O + [CH2]C(N)=O	96.5
ethyl	CCC(N)C(=O)NCC(N)=O	CCC(N)C([NH])=O + [CH2]C(N)=O	96.7
aminomethyl	NCC(N)C(=O)NCC(N)=O	[NH]C(=O)C(N)CN + [CH2]C(N)=O	97.7

## Deprotonation enthalpy

substituent	molecule	product	deprotonation enthalpy (kcal/mol)
cyanomethyl	N#CCC(=O)CC(O)CC#N	N#C[CH-]C(=O)CC(O)CC#N	320.0
chloro	N#CCC(=O)CC(O)Cl	N#C[CH-]C(=O)CC(O)Cl	321.4
carbamoyl	N#CCC(=O)CC(O)C(N)=O	N#C[CH-]C(=O)CC(O)C(N)=O	323.4
ethynyl	C#CC(O)CC(=O)CC#N	C#CC(O)CC(=O)[CH-]C#N	324.4
H	N#CCC(=O)CCO	N#C[CH-]C(=O)CCO	328.3

## Hydrolysis of the C(=O)-O bond with O

substituent	molecule	product	reaction enthalpy (kcal/mol)
4-cyanophenyl	CC(=O)OC(CN(C)C)c1ccc(C#N)cc1	CC(=O)O + CN(C)CC(O)c1ccc(C#N)cc1	0.5
cyano	CC(=O)OC(C#N)CN(C)C	CC(=O)O + CN(C)CC(O)C#N	0.6
cyanomethyl	CC(=O)OC(CC#N)CN(C)C	CC(=O)O + CN(C)CC(O)CC#N	1.1
4-aminophenyl	CC(=O)OC(CN(C)C)c1ccc(N)cc1	CC(=O)O + CN(C)CC(O)c1ccc(N)cc1	1.4
methyl	CC(=O)OC(C)CN(C)C	CC(=O)O + CC(O)CN(C)C	1.6